Bond lengths and angles of OB(O)c1ccc(S)c(O)c1, calculated (isolated molecules, atoms numbered as in the SMILES, hydrogens last)

{"bond": "O1-B2", "length_angstrom": 1.367}
{"bond": "B2-O3", "length_angstrom": 1.366}
{"bond": "B2-C4", "length_angstrom": 1.561}
{"bond": "C4:C5", "length_angstrom": 1.402}
{"bond": "C5:C6", "length_angstrom": 1.386}
{"bond": "C6:C7", "length_angstrom": 1.395}
{"bond": "C7-S8", "length_angstrom": 1.777}
{"bond": "C7:C9", "length_angstrom": 1.399}
{"bond": "C9-O10", "length_angstrom": 1.353}
{"bond": "C9:C11", "length_angstrom": 1.392}
{"bond": "C11:C4", "length_angstrom": 1.394}

{"angle": "O1-B2-O3", "value_degrees": 124.2}
{"angle": "O1-B2-C4", "value_degrees": 117.9}
{"angle": "O3-B2-C4", "value_degrees": 118.0}
{"angle": "B2-C4-C5", "value_degrees": 120.7}
{"angle": "B2-C4-C11", "value_degrees": 120.2}
{"angle": "C5-C4-C11", "value_degrees": 119.1}
{"angle": "C4-C5-C6", "value_degrees": 120.4}
{"angle": "C5-C6-C7", "value_degrees": 120.3}
{"angle": "C6-C7-S8", "value_degrees": 120.9}
{"angle": "C6-C7-C9", "value_degrees": 119.8}
{"angle": "S8-C7-C9", "value_degrees": 119.2}
{"angle": "C7-C9-O10", "value_degrees": 122.1}
{"angle": "C7-C9-C11", "value_degrees": 119.6}
{"angle": "O10-C9-C11", "value_degrees": 118.2}